# Bond lengths and angles of N#Cc1ccc(/C=C/OCCC(=O)O)cc1 (computed, isolated molecules, atoms numbered as in the SMILES, hydrogens last)

bond     length (Å)
N1#C2    1.158
C2-C3    1.433
C3:C4    1.398
C4:C5    1.384
C5:C6    1.401
C6-C7    1.464
C7=C8    1.341
C8-O9    1.349
O9-C10   1.420
C10-C11  1.510
C11-C12  1.501
C12=O13  1.203
C12-O14  1.346
C6:C15   1.400
C15:C16  1.386
C16:C3   1.395
C4-H17   1.080
C5-H18   1.081
C7-H19   1.081
C8-H20   1.081
C10-H21  1.091
C10-H22  1.092
C11-H23  1.090
C11-H24  1.090
O14-H25  0.966
C15-H26  1.082
C16-H27  1.080

angle        value (degrees)
N1-C2-C3     179.9
C2-C3-C4     120.1
C2-C3-C16    120.2
C4-C3-C16    119.7
C3-C4-C5     120.1
C4-C5-C6     121.0
C5-C6-C7     123.1
C5-C6-C15    118.1
C7-C6-C15    118.8
C6-C7-C8     123.5
C7-C8-O9     127.2
C8-O9-C10    116.2
O9-C10-C11   106.7
C10-C11-C12  111.1